Reaction enthalpies from bond strengths, computed (isolated molecules, 298.15 K, bond dissociation enthalpies in kJ/mol, machine-learned potential, ±2 kJ/mol)

N#CCCOC(=O)OCCCO + chloromethane, CCl → ethanol, CCO + N#CCCOC(=O)OCCCl
Broken: C-C in N#CCCOC(=O)OCCCO 377.5, C-Cl in chloromethane, CCl 349.7
Formed: C-C in ethanol, CCO 363.9, C-Cl in N#CCCOC(=O)OCCCl 352.0
ΔH = 727.2 - 715.9 = 11.3 kJ/mol